# Proton affinities of CS(=O)(=O)CC(=O)OCS, computed (gas phase, 298.15 K, from a machine-learned potential, ±0.02 eV)

ion formed: atom, proton affinity (eV)
CS(=O)(=O)CC(=[OH+])OCS: O, 8.596
CS(=O)(=[OH+])CC(=O)OCS: O, 8.537
CS(=O)(=O)CC(=O)OC[SH2+]: S, 8.305